Conformers (calculated, isolated molecules, atoms numbered as in the SMILES, hydrogens last, ±0.1 kcal/mol)

CC/N=C(/CCF)OC:

conformer	shape	relative energy (kcal/mol)
1	C1-C2-N3-C4 179°; N3-C4-C5-C6 -1°; C4-C5-C6-F7 -180°; N3-C4-O8-C9 -180°	0.00
2	C1-C2-N3-C4 -87°; N3-C4-C5-C6 -1°; C4-C5-C6-F7 180°; N3-C4-O8-C9 -176°	0.23
3	C1-C2-N3-C4 171°; N3-C4-C5-C6 -84°; C4-C5-C6-F7 -66°; N3-C4-O8-C9 -175°	1.31
4	C1-C2-N3-C4 -86°; N3-C4-C5-C6 -83°; C4-C5-C6-F7 -66°; N3-C4-O8-C9 -175°	1.40
5	C1-C2-N3-C4 -86°; N3-C4-C5-C6 79°; C4-C5-C6-F7 66°; N3-C4-O8-C9 -176°	1.51

CC(=O)C[SiH2]c1ccc(Cl)cc1:

conformer	shape	relative energy (kcal/mol)
1	C1-C2-C4-Si5 -103°; C2-C4-Si5-C6 48°; C4-Si5-C6-C7 -78°	0.00
2	C1-C2-C4-Si5 -91°; C2-C4-Si5-C6 -83°; C4-Si5-C6-C7 -148°	0.32
3	C1-C2-C4-Si5 81°; C2-C4-Si5-C6 60°; C4-Si5-C6-C7 -173°	0.61
4	C1-C2-C4-Si5 -156°; C2-C4-Si5-C6 58°; C4-Si5-C6-C7 99°	0.94
5	C1-C2-C4-Si5 -91°; C2-C4-Si5-C6 179°; C4-Si5-C6-C7 -98°	1.16

C#C[C@H](Br)CCC#CC:

conformer	shape	relative energy (kcal/mol)
1	C2-C3-C5-C6 -174°; C3-C5-C6-C7 58°	0.00
2	C2-C3-C5-C6 -64°; C3-C5-C6-C7 -61°	0.19
3	C2-C3-C5-C6 57°; C3-C5-C6-C7 -179°	0.92
4	C2-C3-C5-C6 -63°; C3-C5-C6-C7 -178°	1.14
5	C2-C3-C5-C6 -174°; C3-C5-C6-C7 177°	1.17

18
C#C[C@H](Br)CCC#CC conformer 1, 0.00 kcal/mol
C 2.9830 -2.3089 -1.0585
C 1.9099 -1.7636 -1.0047
C 0.6441 -1.0606 -0.9270
Br -0.6263 -1.8981 -2.1747
C 0.7842 0.4232 -1.2330
C -0.5092 1.2094 -1.0216
C -1.0160 1.0788 0.3445
C -1.4056 0.9297 1.4767
C -1.8957 0.7625 2.8423
H 3.9225 -2.8006 -1.1065
H 0.1839 -1.2043 0.0478
H 1.5575 0.8095 -0.5659
H 1.1351 0.5452 -2.2573
H -1.2676 0.8633 -1.7246
H -0.3215 2.2602 -1.2433
H -2.9002 1.1693 2.9413
H -1.9289 -0.2911 3.1132
H -1.2492 1.2760 3.5513

18
C#C[C@H](Br)CCC#CC conformer 2, 0.19 kcal/mol
C -0.1645 -1.8329 -2.8380
C -0.0052 -0.7613 -2.3104
C 0.2201 0.5036 -1.6357
Br 0.4370 1.9222 -2.9744
C 1.4405 0.4831 -0.7258
C 1.2633 -0.5093 0.4275
C 0.1292 -0.1617 1.2845
C -0.8171 0.1655 1.9580
C -1.9570 0.5501 2.7859
H -0.3186 -2.7694 -3.3136
H -0.6642 0.7939 -1.0742
H 2.3177 0.2136 -1.3132
H 1.5899 1.4864 -0.3295
H 2.1779 -0.5246 1.0208
H 1.1249 -1.5143 0.0259
H -2.7108 1.0613 2.1902
H -2.4188 -0.3259 3.2373
H -1.6445 1.2198 3.5847

18
C#C[C@H](Br)CCC#CC conformer 3, 0.92 kcal/mol
C -3.2233 -1.2754 1.6125
C -2.3299 -1.6783 0.9115
C -1.2542 -2.1203 0.0428
Br -0.1355 -3.4204 1.0084
C -0.3998 -0.9788 -0.4949
C 0.2221 -0.1049 0.5913
C 1.0147 0.9781 0.0122
C 1.6655 1.8578 -0.4954
C 2.4637 2.9251 -1.0926
H -4.0125 -0.9324 2.2346
H -1.6585 -2.7026 -0.7801
H 0.3811 -1.3971 -1.1284
H -1.0459 -0.3647 -1.1261
H -0.5665 0.3107 1.2205
H 0.8546 -0.7178 1.2345
H 3.5182 2.7945 -0.8574
H 2.1504 3.8978 -0.7178
H 2.3560 2.9287 -2.1757

18
C#C[C@H](Br)CCC#CC conformer 4, 1.14 kcal/mol
C 2.5855 -0.0415 -2.8141
C 1.7327 -0.7474 -2.3381
C 0.7018 -1.5638 -1.7238
Br -0.3714 -2.4134 -3.1313
C -0.2188 -0.7781 -0.8004
C 0.5539 -0.1822 0.3792
C -0.3336 0.5342 1.2924
C -1.0940 1.1141 2.0275
C -2.0044 1.8169 2.9269
H 3.3380 0.5716 -3.2441
H 1.1536 -2.4017 -1.1976
H -0.7030 0.0158 -1.3677
H -0.9964 -1.4455 -0.4323
H 1.0656 -0.9799 0.9227
H 1.3255 0.4937 0.0084
H -1.6980 2.8535 3.0532
H -2.0186 1.3447 3.9072
H -3.0184 1.8090 2.5318

CCc1nnc(CCO)o1:

conformer	shape	relative energy (kcal/mol)
1	C1-C2-C3-N4 -3°; N5-C6-C7-C8 10°; C6-C7-C8-O9 -62°; C7-C8-O9-H20 66°; hydrogen bond O9-H···N5 2.16 Å	0.00
2	C1-C2-C3-N4 116°; N5-C6-C7-C8 -10°; C6-C7-C8-O9 62°; C7-C8-O9-H20 -66°; hydrogen bond O9-H···N5 2.15 Å	0.13
3	C1-C2-C3-N4 115°; N5-C6-C7-C8 0°; C6-C7-C8-O9 180°; C7-C8-O9-H20 180°	3.15
4	C1-C2-C3-N4 -115°; N5-C6-C7-C8 6°; C6-C7-C8-O9 178°; C7-C8-O9-H20 74°	3.83

Cc1ccc(COCOCc2ccncc2)cc1:

conformer	shape	relative energy (kcal/mol)
1	C4-C5-C6-O7 -131°; C5-C6-O7-C8 85°; C6-O7-C8-O9 -66°; O7-C8-O9-C10 -67°; C8-O9-C10-C11 161°	0.00
2	C4-C5-C6-O7 -38°; C5-C6-O7-C8 -167°; C6-O7-C8-O9 69°; O7-C8-O9-C10 60°; C8-O9-C10-C11 -94°	1.52
3	C4-C5-C6-O7 -3°; C5-C6-O7-C8 -159°; C6-O7-C8-O9 72°; O7-C8-O9-C10 65°; C8-O9-C10-C11 -88°	1.93
4	C4-C5-C6-O7 150°; C5-C6-O7-C8 178°; C6-O7-C8-O9 66°; O7-C8-O9-C10 58°; C8-O9-C10-C11 62°	2.68
5	C4-C5-C6-O7 148°; C5-C6-O7-C8 175°; C6-O7-C8-O9 65°; O7-C8-O9-C10 65°; C8-O9-C10-C11 -175°	2.72

NCN[C@H](CN)C(=O)O:

conformer	shape	relative energy (kcal/mol)
1	H10-N1-C2-N3 -65°; N1-C2-N3-C4 -178°; C2-N3-C4-C5 -152°; N3-C4-C5-N6 59°; C4-C5-N6-H18 76°; hydrogen bond O9-H···N3 1.91 Å	0.00
2	H10-N1-C2-N3 -96°; N1-C2-N3-C4 -64°; C2-N3-C4-C5 -138°; N3-C4-C5-N6 61°; C4-C5-N6-H18 -64°; hydrogen bond O9-H···N1 1.77 Å	0.71
3	H10-N1-C2-N3 -49°; N1-C2-N3-C4 176°; C2-N3-C4-C5 -168°; N3-C4-C5-N6 60°; C4-C5-N6-H18 -48°	1.08
4	H10-N1-C2-N3 46°; N1-C2-N3-C4 68°; C2-N3-C4-C5 -173°; N3-C4-C5-N6 -59°; C4-C5-N6-H18 -160°; hydrogen bond O9-H···N6 1.83 Å	1.28
5	H10-N1-C2-N3 70°; N1-C2-N3-C4 72°; C2-N3-C4-C5 -165°; N3-C4-C5-N6 61°; C4-C5-N6-H18 -48°	2.54